Conformers (calculated, isolated molecules, atoms numbered as in the SMILES, hydrogens last, from a machine-learned potential, ±0.004 eV)

O=S(=O)(N[C@@H]1CCc2ccccc2C1)[C@H]1CCCc2ccccc21

conformer  shape                                                   relative energy (eV)
1          O1-S2-N4-C5 150°; S2-N4-C5-C6 -85°; O1-S2-C15-C16 35°   0.000
2          O1-S2-N4-C5 18°; S2-N4-C5-C6 -84°; O1-S2-C15-C16 173°   0.018
3          O1-S2-N4-C5 135°; S2-N4-C5-C6 -153°; O1-S2-C15-C16 46°  0.065
4          O1-S2-N4-C5 147°; S2-N4-C5-C6 -85°; O1-S2-C15-C16 -79°  0.106

O=S(=O)(N[C@@H]1CCc2ccccc2OC1)[C@@H]1CCc2snnc21

conformer  shape                                                     relative energy (eV)
1          O1-S2-N4-C5 -177°; S2-N4-C5-C6 -141°; O1-S2-C16-C17 58°   0.000
2          O1-S2-N4-C5 12°; S2-N4-C5-C6 -85°; O1-S2-C16-C17 57°      0.035
3          O1-S2-N4-C5 -166°; S2-N4-C5-C6 -81°; O1-S2-C16-C17 57°    0.071
4          O1-S2-N4-C5 -42°; S2-N4-C5-C6 -139°; O1-S2-C16-C17 -74°   0.080
5          O1-S2-N4-C5 -151°; S2-N4-C5-C6 -140°; O1-S2-C16-C17 -43°  0.128

O=S(=O)(NC1CNC1)[C@@]12CCC[C@@H]1CS2

conformer  shape                                                    relative energy (eV)
1          O1-S2-N4-C5 142°; S2-N4-C5-C6 -83°; O1-S2-C9-C10 -63°    0.000
2          O1-S2-N4-C5 -42°; S2-N4-C5-C6 -105°; O1-S2-C9-C10 -177°  0.034
3          O1-S2-N4-C5 11°; S2-N4-C5-C6 -78°; O1-S2-C9-C10 68°      0.046
4          O1-S2-N4-C5 10°; S2-N4-C5-C6 -179°; O1-S2-C9-C10 72°     0.058
5          O1-S2-N4-C5 45°; S2-N4-C5-C6 -152°; O1-S2-C9-C10 -34°    0.076

O=S(=O)(NC1CNC1)[C@@]12CCC[C@H]1CS2

conformer  shape                                                   relative energy (eV)
1          O1-S2-N4-C5 -8°; S2-N4-C5-C6 -179°; O1-S2-C9-C10 -157°  0.000
2          O1-S2-N4-C5 -137°; S2-N4-C5-C6 177°; O1-S2-C9-C10 -25°  0.005
3          O1-S2-N4-C5 -34°; S2-N4-C5-C6 177°; O1-S2-C9-C10 -21°   0.055
4          O1-S2-N4-C5 -45°; S2-N4-C5-C6 56°; O1-S2-C9-C10 -163°   0.099

O=S(=O)(NC1CNC1)c1cnsc1

conformer  shape                                                   relative energy (eV)
1          O1-S2-N4-C5 -54°; S2-N4-C5-C6 168°; O1-S2-C9-C10 -169°  0.000
2          O1-S2-N4-C5 -161°; S2-N4-C5-C6 83°; O1-S2-C9-C10 -47°   0.042
3          O1-S2-N4-C5 -27°; S2-N4-C5-C6 179°; O1-S2-C9-C10 18°    0.058
4          O1-S2-N4-C5 -174°; S2-N4-C5-C6 -170°; O1-S2-C9-C10 37°  0.064
5          O1-S2-N4-C5 -159°; S2-N4-C5-C6 83°; O1-S2-C9-C10 145°   0.069

O=S(=O)(N[C@@H]1CN[C@@H]2CCCC[C@@H]2CSC1)c1nnno1

conformer  shape                                                                                                                           relative energy (eV)
1          O1-S2-N4-C5 -42°; S2-N4-C5-C6 -142°; O1-S2-C17-N18 120°; N7 on C8 axial; C14 on C13 equatorial                                  0.000
2          O1-S2-N4-C5 152°; S2-N4-C5-C6 -142°; O1-S2-C17-N18 110°; N7 on C8 axial; C14 on C13 equatorial; hydrogen bond N4-H···N7 2.08 Å  0.015
3          O1-S2-N4-C5 -42°; S2-N4-C5-C6 -116°; O1-S2-C17-N18 35°; N7 on C8 axial; C14 on C13 equatorial                                   0.068
4          O1-S2-N4-C5 -42°; S2-N4-C5-C6 -104°; O1-S2-C17-N18 14°; N7 on C8 axial; C14 on C13 equatorial                                   0.072
5          O1-S2-N4-C5 34°; S2-N4-C5-C6 -101°; O1-S2-C17-N18 -111°; N7 on C8 equatorial; C14 on C13 axial                                  0.075